Computed enthalpies of isomers of C7H12ClF2NO (gas phase, 298.15 K, ±0.01 eV):

isomer: enthalpy above the lowest of these (eV)
ONC(F)(F)[C@H]1CC[C@@H](CCl)C1: 0.000
ONC(F)(F)[C@H]1CC[C@H](CCl)C1: 0.002